**Calculated conformers of O=C(O)[C@@H]1CC[C@H](c2ccc([N+](=O)[O-])cc2)C1=O (gas phase, atoms numbered as in the SMILES, hydrogens last, ±0.004 eV)**

{"conformer": "1", "shape": "O1-C2-O3-H19 2°; O1-C2-C4-C5 38°; C6-C7-C8-C9 122°; C10-C11-N12-O13 0°", "energy_above_the_lowest_ev": 0.000}
{"conformer": "2", "shape": "O1-C2-O3-H19 1°; O1-C2-C4-C5 62°; C6-C7-C8-C9 117°; C10-C11-N12-O13 -180°", "energy_above_the_lowest_ev": 0.002}
{"conformer": "3", "shape": "O1-C2-O3-H19 171°; O1-C2-C4-C5 -16°; C6-C7-C8-C9 113°; C10-C11-N12-O13 180°; hydrogen bond O3-H···O18 1.93 Å", "energy_above_the_lowest_ev": 0.019}
{"conformer": "4", "shape": "O1-C2-O3-H19 170°; O1-C2-C4-C5 -21°; C6-C7-C8-C9 -11°; C10-C11-N12-O13 -1°; hydrogen bond O3-H···O18 1.87 Å", "energy_above_the_lowest_ev": 0.043}
{"conformer": "5", "shape": "O1-C2-O3-H19 -1°; O1-C2-C4-C5 -117°; C6-C7-C8-C9 109°; C10-C11-N12-O13 179°", "energy_above_the_lowest_ev": 0.048}